# Conformers, computed (gas phase, atoms numbered as in the SMILES, hydrogens last, from a machine-learned potential, ±0.1 kcal/mol)

## CC(C)(c1ccoc1)[C@@H](Br)S(N)(=O)=O

conformer	shape	relative energy (kcal/mol)
1	C1-C2-C4-C5 -174°; C1-C2-C9-Br10 -56°; C2-C9-S11-N12 -174°; C9-S11-N12-H25 64°	0.00
2	C1-C2-C4-C5 -173°; C1-C2-C9-Br10 -57°; C2-C9-S11-N12 179°; C9-S11-N12-H25 -133°	0.31
3	C1-C2-C4-C5 -161°; C1-C2-C9-Br10 162°; C2-C9-S11-N12 -75°; C9-S11-N12-H25 -114°	0.73
4	C1-C2-C4-C5 174°; C1-C2-C9-Br10 -63°; C2-C9-S11-N12 177°; C9-S11-N12-H25 101°	1.11
5	C1-C2-C4-C5 161°; C1-C2-C9-Br10 -55°; C2-C9-S11-N12 77°; C9-S11-N12-H25 133°	1.21

## CC(C)(c1ccoc1C(F)F)[C@@](C=O)(CC(N)=O)OC(F)(F)F

conformer	shape	relative energy (kcal/mol)
1	C1-C2-C4-C5 22°; O7-C8-C9-F10 49°; C1-C2-C12-C13 -63°; C2-C12-C13-O14 106°; C2-C12-C15-C16 -47°; hydrogen bond N17-H···O14 2.03 Å	0.00
2	C1-C2-C4-C5 160°; O7-C8-C9-F10 126°; C1-C2-C12-C13 -61°; C2-C12-C13-O14 98°; C2-C12-C15-C16 171°; hydrogen bond N17-H···O14 2.24 Å	1.66
3	C1-C2-C4-C5 42°; O7-C8-C9-F10 -112°; C1-C2-C12-C13 -64°; C2-C12-C13-O14 67°; C2-C12-C15-C16 -168°	3.13
4	C1-C2-C4-C5 -162°; O7-C8-C9-F10 116°; C1-C2-C12-C13 162°; C2-C12-C13-O14 -106°; C2-C12-C15-C16 -81°	3.37
5	C1-C2-C4-C5 -29°; O7-C8-C9-F10 77°; C1-C2-C12-C13 63°; C2-C12-C13-O14 122°; C2-C12-C15-C16 75°	3.86

## CC(C)(c1ccsc1Cn1nccn1)[C@@H]([N+](=O)[O-])S(C)(=O)=O

conformer	shape	relative energy (kcal/mol)
1	C1-C2-C4-C5 102°; S7-C8-C9-N10 -118°; C8-C9-N10-N11 -117°; C1-C2-C15-N16 163°; C2-C15-N16-O17 -146°	0.00
2	C1-C2-C4-C5 115°; S7-C8-C9-N10 69°; C8-C9-N10-N11 82°; C1-C2-C15-N16 -159°; C2-C15-N16-O17 101°	0.27
3	C1-C2-C4-C5 -159°; S7-C8-C9-N10 72°; C8-C9-N10-N11 -95°; C1-C2-C15-N16 146°; C2-C15-N16-O17 74°	0.71
4	C1-C2-C4-C5 25°; S7-C8-C9-N10 97°; C8-C9-N10-N11 98°; C1-C2-C15-N16 -81°; C2-C15-N16-O17 -110°	1.22
5	C1-C2-C4-C5 25°; S7-C8-C9-N10 -72°; C8-C9-N10-N11 94°; C1-C2-C15-N16 151°; C2-C15-N16-O17 72°	1.42

## CC(C)(c1cncc(NN)c1C(=O)c1ccccc1)C(F)(F)C=O

conformer	shape	relative energy (kcal/mol)
1	C1-C2-C4-C5 143°; C7-C8-N9-N10 16°; C8-N9-N10-H34 -80°; C8-C11-C12-O13 94°; C11-C12-C14-C15 -6°	0.00
2	C1-C2-C4-C5 173°; C7-C8-N9-N10 -11°; C8-N9-N10-H34 148°; C8-C11-C12-O13 -76°; C11-C12-C14-C15 176°; hydrogen bond N9-H···O13 2.27 Å	0.34
3	C1-C2-C4-C5 -20°; C7-C8-N9-N10 15°; C8-N9-N10-H34 -80°; C8-C11-C12-O13 81°; C11-C12-C14-C15 -171°	0.70
4	C1-C2-C4-C5 51°; C7-C8-N9-N10 28°; C8-N9-N10-H34 -146°; C8-C11-C12-O13 -91°; C11-C12-C14-C15 177°	0.82
5	C1-C2-C4-C5 154°; C7-C8-N9-N10 10°; C8-N9-N10-H34 93°; C8-C11-C12-O13 83°; C11-C12-C14-C15 -176°	0.96